## Proton affinities of C#CC1C=CC(OC)C=C1 (calculated, isolated molecules, 298.15 K, ±2 kJ/mol)

{"ion_formed": "C#CC1C=CC([OH+]C)C=C1", "atom": "O", "proton_affinity_kj_per_mol": 841.2}